# Conformers (calculated, isolated molecules, atoms numbered as in the SMILES, hydrogens last, ±0.1 kcal/mol)

## C/N=C(\C)COc1ccccc1

{"conformer": "1", "shape": "N2-C3-C5-O6 139°; C3-C5-O6-C7 -70°; C5-O6-C7-C8 178°", "energy_above_the_lowest_kcal_per_mol": 0.00}
{"conformer": "2", "shape": "N2-C3-C5-O6 -140°; C3-C5-O6-C7 70°; C5-O6-C7-C8 -178°", "energy_above_the_lowest_kcal_per_mol": 0.02}
{"conformer": "3", "shape": "N2-C3-C5-O6 -133°; C3-C5-O6-C7 -176°; C5-O6-C7-C8 176°", "energy_above_the_lowest_kcal_per_mol": 1.05}

## C/N=C(/C)Cc1ccc(F)cc1

{"conformer": "1", "shape": "N2-C3-C5-C6 104°; C3-C5-C6-C7 -41°", "energy_above_the_lowest_kcal_per_mol": 0.00}
{"conformer": "2", "shape": "N2-C3-C5-C6 -102°; C3-C5-C6-C7 52°", "energy_above_the_lowest_kcal_per_mol": 0.01}
{"conformer": "3", "shape": "N2-C3-C5-C6 -66°; C3-C5-C6-C7 150°", "energy_above_the_lowest_kcal_per_mol": 0.48}

## C/N=C(\C)Cc1ccc(F)cc1

{"conformer": "1", "shape": "N2-C3-C5-C6 113°; C3-C5-C6-C7 115°", "energy_above_the_lowest_kcal_per_mol": 0.00}
{"conformer": "2", "shape": "N2-C3-C5-C6 0°; C3-C5-C6-C7 -89°", "energy_above_the_lowest_kcal_per_mol": 1.81}

## C/N=C(/C)Cc1ccccc1

{"conformer": "1", "shape": "N2-C3-C5-C6 -99°; C3-C5-C6-C7 -148°", "energy_above_the_lowest_kcal_per_mol": 0.00}
{"conformer": "2", "shape": "N2-C3-C5-C6 -104°; C3-C5-C6-C7 38°", "energy_above_the_lowest_kcal_per_mol": 0.01}
{"conformer": "3", "shape": "N2-C3-C5-C6 -100°; C3-C5-C6-C7 30°", "energy_above_the_lowest_kcal_per_mol": 0.04}
{"conformer": "4", "shape": "N2-C3-C5-C6 -71°; C3-C5-C6-C7 -22°", "energy_above_the_lowest_kcal_per_mol": 0.46}

## C/N=C(\C)Cc1ccccc1

{"conformer": "1", "shape": "N2-C3-C5-C6 114°; C3-C5-C6-C7 -63°", "energy_above_the_lowest_kcal_per_mol": 0.00}
{"conformer": "2", "shape": "N2-C3-C5-C6 113°; C3-C5-C6-C7 118°", "energy_above_the_lowest_kcal_per_mol": 0.03}
{"conformer": "3", "shape": "N2-C3-C5-C6 115°; C3-C5-C6-C7 118°", "energy_above_the_lowest_kcal_per_mol": 0.04}
{"conformer": "4", "shape": "N2-C3-C5-C6 109°; C3-C5-C6-C7 -62°", "energy_above_the_lowest_kcal_per_mol": 0.41}
{"conformer": "5", "shape": "N2-C3-C5-C6 3°; C3-C5-C6-C7 -88°", "energy_above_the_lowest_kcal_per_mol": 2.06}

## C/N=C(/C)Cc1ccncc1

{"conformer": "1", "shape": "N2-C3-C5-C6 -98°; C3-C5-C6-C7 -149°", "energy_above_the_lowest_kcal_per_mol": 0.00}
{"conformer": "2", "shape": "N2-C3-C5-C6 -101°; C3-C5-C6-C7 45°", "energy_above_the_lowest_kcal_per_mol": 0.03}
{"conformer": "3", "shape": "N2-C3-C5-C6 100°; C3-C5-C6-C7 -33°", "energy_above_the_lowest_kcal_per_mol": 0.03}